Conformers of O=C(CC(=O)N[C@H]1CCSCCO1)N[C@H]1CCCN1, computed (isolated molecules, atoms numbered as in the SMILES, hydrogens last, ±0.1 kcal/mol)

| conformer | shape | ΔE (kcal/mol) |
| --- | --- | --- |
| 1 | O1-C2-C3-C4 57°; C2-C3-C4-O5 144°; C3-C4-N6-C7 177°; C4-N6-C7-C8 91°; O1-C2-N14-C15 -1°; hydrogen bond N6-H···O1 1.98 Å | 0.00 |
| 2 | O1-C2-C3-C4 -79°; C2-C3-C4-O5 -120°; C3-C4-N6-C7 -179°; C4-N6-C7-C8 159°; O1-C2-N14-C15 169°; hydrogen bond N6-H···O1 2.29 Å; hydrogen bond N19-H···O5 2.22 Å | 0.54 |
| 3 | O1-C2-C3-C4 -137°; C2-C3-C4-O5 -65°; C3-C4-N6-C7 180°; C4-N6-C7-C8 77°; O1-C2-N14-C15 4°; hydrogen bond N14-H···O5 2.09 Å | 0.57 |
| 4 | O1-C2-C3-C4 -143°; C2-C3-C4-O5 -58°; C3-C4-N6-C7 -176°; C4-N6-C7-C8 -54°; O1-C2-N14-C15 3°; hydrogen bond N14-H···O5 2.02 Å | 0.83 |
| 5 | O1-C2-C3-C4 59°; C2-C3-C4-O5 143°; C3-C4-N6-C7 178°; C4-N6-C7-C8 88°; O1-C2-N14-C15 -1°; hydrogen bond N6-H···O1 2.03 Å | 0.91 |